Electron affinities of radicals (calculated, gas phase, 298.15 K, ±2 kJ/mol):

| radical | anion | electron affinity (kJ/mol) |
| --- | --- | --- |
| Brc1ccc2c(c1)[N]C=N2 | Brc1ccc2nc[n-]c2c1 | 331 |